Tautomeric equilibria, calculated (gas phase, 298.15 K, ±0.5 kcal/mol):

tautomer A: tautomer B; ΔH (A to B) (kcal/mol); ΔG (A to B) (kcal/mol)
C=C(O)OC(CCF)C(F)F: CC(=O)OC(CCF)C(F)F; -26.7; -27.2
C=C(O)OC(CCN)N(C)C: CC(=O)OC(CCN)N(C)C; -27.3; -28.1
C=C(O)OC(CCO)C(F)F: CC(=O)OC(CCO)C(F)F; -27.8; -28.5
C=C(O)OC(CCl)c1ccc(C(F)(F)F)cc1: CC(=O)OC(CCl)c1ccc(C(F)(F)F)cc1; -25.9; -26.6
C=C(O)OC(CCl)c1ccco1: CC(=O)OC(CCl)c1ccco1; -26.6; -27.3
C=C(O)OC(CF)C1CCC1: CC(=O)OC(CF)C1CCC1; -27.4; -28.3
C=C(O)OC(CF)CCF: CC(=O)OC(CF)CCF; -28.2; -29.3
C=C(O)OC(CN(C)C)C(F)F: CC(=O)OC(CN(C)C)C(F)F; -24.2; -25.7